Computed bond dissociation enthalpy by substituent (isolated molecules, 298.15 K, machine-learned potential, ±0.019 eV)

| substituent | molecule | product | bond dissociation enthalpy (eV) |
| --- | --- | --- | --- |
| methoxy | COCCCCO | COCCC[CH]O + [H] | 4.066 |
| dimethylamino | CN(C)CCCCO | CN(C)CCC[CH]O + [H] | 4.016 |
| trifluoromethyl | OCCCCC(F)(F)F | O[CH]CCCC(F)(F)F + [H] | 4.107 |
| methoxycarbonyl | COC(=O)CCCCO | COC(=O)CCC[CH]O + [H] | 4.016 |
| acetoxy | CC(=O)OCCCCO | CC(=O)OCCC[CH]O + [H] | 4.127 |
| acetamido | CC(=O)NCCCCO | CC(=O)NCCC[CH]O + [H] | 4.025 |
| benzyl | OCCCCCc1ccccc1 | O[CH]CCCCc1ccccc1 + [H] | 4.117 |
| methylsulfonyl | CS(=O)(=O)CCCCO | CS(=O)(=O)CCC[CH]O + [H] | 4.051 |
| cyclopropyl | OCCCCC1CC1 | O[CH]CCCC1CC1 + [H] | 4.129 |
| methylthio | CSCCCCO | CSCCC[CH]O + [H] | 4.042 |
| cyano | N#CCCCCO | N#CCCC[CH]O + [H] | 4.117 |
| tert-butyl | CC(C)(C)CCCCO | CC(C)(C)CCC[CH]O + [H] | 4.119 |
| carboxy | O=C(O)CCCCO | O=C(O)CCC[CH]O + [H] | 4.092 |
| nitro | O=[N+]([O-])CCCCO | O=[N+]([O-])CCC[CH]O + [H] | 4.061 |
| H | 1-butanol (CCCCO) | CCC[CH]O + [H] | 4.117 |
| mercapto | OCCCCS | O[CH]CCCS + [H] | 4.074 |
| hydroxy | OCCCCO | O[CH]CCCO + [H] | 4.144 |
| vinyl | C=CCCCCO | C=CCCC[CH]O + [H] | 4.119 |
| aminomethyl | NCCCCCO | NCCCC[CH]O + [H] | 4.020 |
| isopropyl | CC(C)CCCCO | CC(C)CCC[CH]O + [H] | 4.118 |
| bromo | OCCCCBr | O[CH]CCCBr + [H] | 4.107 |
| fluoro | OCCCCF | O[CH]CCCF + [H] | 4.102 |
| chloro | OCCCCCl | O[CH]CCCCl + [H] | 4.085 |
| hydroxymethyl | OCCCCCO | O[CH]CCCCO + [H] | 4.149 |
| acetyl | CC(=O)CCCCO | CC(=O)CCC[CH]O + [H] | 4.085 |
| carbamoyl | NC(=O)CCCCO | NC(=O)CCC[CH]O + [H] | 4.057 |
| formyl | O=CCCCCO | O=CCCC[CH]O + [H] | 4.037 |
| phenyl | OCCCCc1ccccc1 | O[CH]CCCc1ccccc1 + [H] | 4.121 |
| ethyl | CCCCCCO | CCCCC[CH]O + [H] | 4.120 |
| ethynyl | C#CCCCCO | C#CCCC[CH]O + [H] | 4.122 |
| amino | NCCCCO | NCCC[CH]O + [H] | 4.035 |